Isomers (calculated, isolated molecules, 298.15 K)

**C12H18F2N2O2 (±0.03 eV)**

isomer,relative enthalpy (eV)
O=C[C@H]1CCC[C@H](/N=N/[C@@H]2CC[C@H](C(F)F)C2)O1,0.706
CCO[C@H](C)Oc1cnc(N(C)C)c(C(F)F)c1,0.000

**C10H18N2O (±0.01 eV)**

isomer,relative enthalpy (eV)
C=C[C@H](N/C=C/CC(C)=O)N(C)C,0.140
C=C[C@H](N/C=C\CC(C)=O)N(C)C,0.000

**C7H8ClNO3S (±0.02 eV)**

isomer,relative enthalpy (eV)
O=S(=O)(NCO)c1cccc(Cl)c1,0.029
O=S(=O)(NCCl)c1cccc(O)c1,0.000

**C6H12N2O2 (±0.009 eV)**

isomer,relative enthalpy (eV)
N[C@H]1COCC[C@H]1/C=N/O,0.020
N[C@H]1COCC[C@H]1/C=N\O,0.020
N[C@H]1COCC[C@@H]1/C=N\O,0.017
N[C@H]1COCC[C@@H]1/C=N/O,0.000

**C9H14O4 (±0.02 eV)**

isomer,relative enthalpy (eV)
CC(=O)OCC(=O)/C=C(\O)C(C)C,0.530
CC(=O)O[C@H]1CC[C@H](OC(C)=O)C1,0.000

**C4H5NO4S (±0.009 eV)**

isomer,relative enthalpy (eV)
O=C1OC[C@H](S)[C@H]1[N+](=O)[O-],0.027
O=C1OC[C@H](S)[C@@H]1[N+](=O)[O-],0.000